# Calculated reaction enthalpies from bond strengths (gas phase, 298.15 K, bond dissociation enthalpies in kcal/mol, machine-learned potential, ±0.6 kcal/mol)

O=C(O)c1cc(C(F)(F)F)[nH]n1 + Br (hydrogen bromide) → FC(F)(F)c1cc(Br)n[nH]1 + O=CO (formic acid): ΔH 13.9 kcal/mol
  broken: C-C in O=C(O)c1cc(C(F)(F)F)[nH]n1 109.7, Br-H in Br (hydrogen bromide) 87.2
  formed: C-Br in FC(F)(F)c1cc(Br)n[nH]1 84.6, C-H in O=CO (formic acid) 98.4